Conformers of N#CC[C@@H]1O[C@@H]1O (computed, gas phase, atoms numbered as in the SMILES, hydrogens last, machine-learned potential, ±0.4 kJ/mol):

| conformer | shape | energy above the lowest (kJ/mol) |
| --- | --- | --- |
| 1 | C2-C3-C4-O5 169°; O5-C6-O7-H12 87° | 0.0 |
| 2 | C2-C3-C4-O5 -81°; O5-C6-O7-H12 85° | 1.7 |
| 3 | C2-C3-C4-O5 43°; O5-C6-O7-H12 -36°; hydrogen bond O7-H···N1 2.30 Å | 2.6 |